# Computed conformers (gas phase, atoms numbered as in the SMILES, hydrogens last, ±0.1 kcal/mol)

## CN(C)[C@H](C(=O)c1ccccn1)[C@@H]1NC[C@H]2C[C@H](Cl)CS[C@H]21

conformer: shape | ΔE (kcal/mol)
- 1: C1-N2-C4-C5 -64°; N2-C4-C5-O6 -64°; C4-C5-C7-C8 -177°; N2-C4-C13-N14 -45°; C15 on C16 axial; Cl19 on C18 equatorial; C13 on C22 equatorial; hydrogen bond N14-H···N2 2.27 Å | 0.00
- 2: C1-N2-C4-C5 178°; N2-C4-C5-O6 -47°; C4-C5-C7-C8 169°; N2-C4-C13-N14 169°; C15 on C16 axial; Cl19 on C18 equatorial; C13 on C22 equatorial | 1.29
- 3: C1-N2-C4-C5 -152°; N2-C4-C5-O6 -94°; C4-C5-C7-C8 -167°; N2-C4-C13-N14 -165°; C15 on C16 axial; Cl19 on C18 equatorial; C13 on C22 equatorial | 2.38
- 4: C1-N2-C4-C5 -56°; N2-C4-C5-O6 99°; C4-C5-C7-C8 178°; N2-C4-C13-N14 -48°; C15 on C16 axial; Cl19 on C18 equatorial; C13 on C22 equatorial | 3.33
- 5: C1-N2-C4-C5 76°; N2-C4-C5-O6 -109°; C4-C5-C7-C8 -157°; N2-C4-C13-N14 -160°; C15 on C16 axial; Cl19 on C18 equatorial; C13 on C22 equatorial | 3.76

## CN(C)C(C)(C)[C@H]1CCC[C@H]2CCC[C@H]21

- 1: C1-N2-C4-C5 -72°; N2-C4-C7-C8 -170°; C4 on C7 equatorial; C12 on C11 equatorial; C14 on C15 axial | 0.00
- 2: C1-N2-C4-C5 78°; N2-C4-C7-C8 67°; C4 on C7 equatorial; C12 on C11 equatorial; C14 on C15 axial | 0.42
- 3: C1-N2-C4-C5 -41°; N2-C4-C7-C8 178°; C4 on C7 equatorial; C12 on C11 equatorial; C14 on C15 axial | 2.34
- 4: C1-N2-C4-C5 170°; N2-C4-C7-C8 66°; C4 on C7 equatorial; C12 on C11 equatorial; C14 on C15 axial | 2.82
- 5: C1-N2-C4-C5 89°; N2-C4-C7-C8 -58°; C4 on C7 equatorial; C12 on C11 equatorial; C14 on C15 axial | 3.23

## CN(C)C(C)(C)[C@H]1CCC[C@H]2CCC[C@@H]21

- 1: C1-N2-C4-C5 50°; N2-C4-C7-C8 167°; C4 on C7 equatorial; C12 on C11 equatorial; C14 on C15 equatorial | 0.00
- 2: C1-N2-C4-C5 -175°; N2-C4-C7-C8 44°; C4 on C7 equatorial; C12 on C11 equatorial; C14 on C15 equatorial | 0.40
- 3: C1-N2-C4-C5 -46°; N2-C4-C7-C8 -96°; C4 on C7 equatorial; C12 on C11 equatorial; C14 on C15 equatorial | 2.63
- 4: C1-N2-C4-C5 175°; N2-C4-C7-C8 49°; C4 on C7 equatorial; C12 on C11 equatorial; C14 on C15 equatorial | 3.13
- 5: C1-N2-C4-C5 159°; N2-C4-C7-C8 -59°; C4 on C7 equatorial; C12 on C11 equatorial; C14 on C15 equatorial | 3.90

## CN(C)C(C)(C)[C@H]1CN[C@](C#N)(/N=C/c2cccs2)[C@@H]1CO

- 1: C1-N2-C4-C5 -80°; N2-C4-C7-C8 167°; N9-C10-N13-C14 -15°; N13-C14-C15-C16 178°; C10-C20-C21-O22 173°; hydrogen bond O22-H···N2 1.84 Å | 0.00
- 2: C1-N2-C4-C5 170°; N2-C4-C7-C8 177°; N9-C10-N13-C14 120°; N13-C14-C15-C16 180°; C10-C20-C21-O22 -59°; hydrogen bond O22-H···N13 2.16 Å | 0.31
- 3: C1-N2-C4-C5 -176°; N2-C4-C7-C8 53°; N9-C10-N13-C14 -4°; N13-C14-C15-C16 177°; C10-C20-C21-O22 77°; hydrogen bond O22-H···N13 2.08 Å | 0.54
- 4: C1-N2-C4-C5 -47°; N2-C4-C7-C8 42°; N9-C10-N13-C14 7°; N13-C14-C15-C16 -4°; C10-C20-C21-O22 -74°; hydrogen bond O22-H···N13 2.03 Å | 2.53
- 5: C1-N2-C4-C5 -78°; N2-C4-C7-C8 -175°; N9-C10-N13-C14 138°; N13-C14-C15-C16 1°; C10-C20-C21-O22 59° | 3.01

## CN(C)C(C)(C)[C@H]1CN[C@@](C#N)(/N=C\c2cccs2)[C@H]1CO

- 1: C1-N2-C4-C5 -21°; N2-C4-C7-C8 -53°; N9-C10-N13-C14 -72°; N13-C14-C15-C16 25°; C10-C20-C21-O22 70°; hydrogen bond O22-H···N2 1.87 Å | 0.00
- 2: C1-N2-C4-C5 -73°; N2-C4-C7-C8 172°; N9-C10-N13-C14 -61°; N13-C14-C15-C16 -161°; C10-C20-C21-O22 -170°; hydrogen bond O22-H···N2 1.83 Å | 0.10
- 3: C1-N2-C4-C5 -36°; N2-C4-C7-C8 -54°; N9-C10-N13-C14 -73°; N13-C14-C15-C16 21°; C10-C20-C21-O22 177°; hydrogen bond O22-H···N2 1.81 Å | 0.42
- 4: C1-N2-C4-C5 46°; N2-C4-C7-C8 172°; N9-C10-N13-C14 -76°; N13-C14-C15-C16 28°; C10-C20-C21-O22 -171°; hydrogen bond O22-H···N2 1.83 Å | 0.62

## CN(C)C(C)(C)c1nccc(O/C=N/O)c1C(F)(F)F

- 1: C1-N2-C4-C5 -80°; N2-C4-C7-N8 143°; C10-C11-O12-C13 70°; C11-O12-C13-N14 5°; C13-N14-O15-H36 -176° | 0.00
- 2: C1-N2-C4-C5 79°; N2-C4-C7-N8 -147°; C10-C11-O12-C13 106°; C11-O12-C13-N14 -6°; C13-N14-O15-H36 -177° | 0.63
- 3: C1-N2-C4-C5 80°; N2-C4-C7-N8 -145°; C10-C11-O12-C13 94°; C11-O12-C13-N14 -2°; C13-N14-O15-H36 -178° | 0.65